Conformers of C#CC/C(O)=C/C(C)=O, calculated (isolated molecules, atoms numbered as in the SMILES, hydrogens last, from a machine-learned potential, ±0.4 kJ/mol)

conformer: shape | energy above the lowest (kJ/mol)
1: C2-C3-C4-O5 180°; C3-C4-O5-H13 -180°; C4-C6-C7-C8 180°; hydrogen bond O5-H···O9 1.65 Å | 0.00
2: C2-C3-C4-O5 67°; C3-C4-O5-H13 -180°; C4-C6-C7-C8 -179°; hydrogen bond O5-H···O9 1.65 Å | 7.37

17
C#CC/C(O)=C/C(C)=O conformer 1, 0.00 kJ/mol
C -2.6365 -0.7513 -1.9790
C -1.8740 -1.3011 -1.2263
C -0.9581 -1.9741 -0.3139
C 0.0702 -1.0832 0.3203
O 0.8612 -1.7567 1.1442
C 0.1970 0.2486 0.0955
C 1.2302 1.0061 0.7695
C 1.3243 2.4770 0.4816
O 2.0178 0.4733 1.5620
H -3.3145 -0.2742 -2.6419
H -0.4268 -2.7722 -0.8356
H -1.5172 -2.4558 0.4905
H 1.4973 -1.0864 1.5103
H -0.4790 0.7367 -0.5874
H 1.4725 2.6362 -0.5862
H 2.1463 2.9118 1.0407
H 0.3892 2.9651 0.7559

17
C#CC/C(O)=C/C(C)=O conformer 2, 7.37 kJ/mol
C 1.9154 -0.6932 3.2743
C 1.7170 -0.9622 2.1179
C 1.4596 -1.2852 0.7151
C 0.7999 -0.1469 -0.0083
O 1.5712 0.9192 -0.1338
C -0.4669 -0.2083 -0.4958
C -1.0439 0.9284 -1.1820
C -2.4527 0.8083 -1.6890
O -0.4068 1.9756 -1.3500
H 2.0965 -0.4506 4.2915
H 0.8293 -2.1698 0.6475
H 2.4047 -1.5033 0.2148
H 1.0236 1.5918 -0.6176
H -1.0478 -1.1063 -0.3581
H -2.5242 -0.0218 -2.3917
H -3.1259 0.5926 -0.8596
H -2.7488 1.7319 -2.1753